Vibrations, computed (gas phase, harmonic):

**N#C[C@H](C=O)/C=C\B(O)O, C5H6BNO3**

Frequencies (harmonic, cm-1): 55, 96, 117, 140, 176, 180, 208, 318, 354, 430, 478, 517, 536, 579, 623, 671, 761, 784, 801, 944, 1006, 1018, 1036, 1054, 1076, 1124, 1217, 1246, 1310, 1323, 1410, 1433, 1448, 1665, 1770, 2297, 3002, 3087, 3148, 3173, 3682, 3853
Zero-point energy: 3.108 eV
Entropy at 298.15 K (vibrations below 60 cm^-1 counted as 60): 415.5 J/(mol K)
Rotational constants (GHz): 2.192, 0.813, 0.669

**N#C[C@H](C=O)/C=C/C(=O)O, C6H5NO3**

Frequencies (harmonic, cm-1): 39, 54, 99, 109, 146, 171, 213, 317, 356, 465, 478, 524, 602, 610, 693, 732, 875, 907, 957, 990, 1015, 1048, 1100, 1169, 1228, 1268, 1314, 1335, 1403, 1408, 1706, 1791, 1807, 2299, 2973, 3083, 3184, 3204, 3772
Zero-point energy: 2.817 eV
Entropy at 298.15 K (vibrations below 60 cm^-1 counted as 60): 421.9 J/(mol K)
Rotational constants (GHz): 2.081, 0.728, 0.562